Isomers (calculated, isolated molecules, 298.15 K)

C13H23ClN3O3PS (±0.014 eV):

isomer,enthalpy above the lowest of these (eV)
CP(C)[C@@]1([C@H](CO)NS(=O)(=O)c2cnc[nH]2)CCCC[C@@H]1Cl,0.000
CP(C)[C@@]1([C@H](CO)NS(=O)(=O)c2cnc[nH]2)CCCC[C@H]1Cl,0.039
CP(C)[C@@]1([C@@H](CO)NS(=O)(=O)c2cnc[nH]2)CCCC[C@@H]1Cl,0.055

C14H10ClN (±0.03 eV):

isomer,enthalpy above the lowest of these (eV)
Clc1cccc2cc(-c3ccccc3)[nH]c12,0.000
Clc1ccc2c(-c3ccccc3)c[nH]c2c1,0.112
Clc1cc2cccc(-c3ccccc3)c2[nH]1,0.164
N#Cc1ccc(Cc2cccc(Cl)c2)cc1,0.519

C14H20N2O (±0.03 eV):

isomer,enthalpy above the lowest of these (eV)
O=C(Nc1ccccc1)NC1CCCCCC1,0.000
Cc1ccc([C@@H](N)C(=O)NCC2CCC2)cc1,0.948
N[C@@H](C(=O)NCCc1ccccc1)C1CCC1,0.970
CC(=O)NN1CCC(Cc2ccccc2)CC1,1.040
c1cncc(CO[C@@]23CCC[C@@H]2CCCN3)c1,1.135
OCc1ccc(CN2CCC[C@@H]3CC[C@@H]32)cn1,1.856
CO/C(Cc1ccc(N)cc1)=N/CC1CCC1,1.909
C=C[C@@H](OC/C=C/N(C)C)c1ccc(N)cc1,2.625